# Conformers of CN(C)CC(=O)C(=O)CF, computed (gas phase, atoms numbered as in the SMILES, hydrogens last, from a machine-learned potential, ±0.1 kcal/mol)

conformer: shape | relative energy (kcal/mol)
- 1: C1-N2-C4-C5 -84°; N2-C4-C5-O6 103°; C4-C5-C7-O8 -27°; C5-C7-C9-F10 -180° | 0.00
- 2: C1-N2-C4-C5 -76°; N2-C4-C5-O6 126°; C4-C5-C7-O8 -54°; C5-C7-C9-F10 -36° | 0.12
- 3: C1-N2-C4-C5 -78°; N2-C4-C5-O6 156°; C4-C5-C7-O8 115°; C5-C7-C9-F10 -2° | 0.20
- 4: C1-N2-C4-C5 166°; N2-C4-C5-O6 4°; C4-C5-C7-O8 1°; C5-C7-C9-F10 179° | 0.32
- 5: C1-N2-C4-C5 66°; N2-C4-C5-O6 0°; C4-C5-C7-O8 0°; C5-C7-C9-F10 -180° | 0.71